## Conformers (computed, gas phase, atoms numbered as in the SMILES, hydrogens last, ±0.1 kcal/mol)

### CN(C)CC(=O)OO[N+](=O)[O-]

| conformer | shape | energy above the lowest (kcal/mol) |
| --- | --- | --- |
| 1 | C1-N2-C4-C5 65°; N2-C4-C5-O6 -1°; C4-C5-O7-O8 176°; C5-O7-O8-N9 81°; O7-O8-N9-O10 0° | 0.00 |
| 2 | C1-N2-C4-C5 -71°; N2-C4-C5-O6 2°; C4-C5-O7-O8 178°; C5-O7-O8-N9 81°; O7-O8-N9-O10 179° | 0.78 |
| 3 | C1-N2-C4-C5 -169°; N2-C4-C5-O6 -146°; C4-C5-O7-O8 173°; C5-O7-O8-N9 83°; O7-O8-N9-O10 179° | 0.84 |
| 4 | C1-N2-C4-C5 -167°; N2-C4-C5-O6 7°; C4-C5-O7-O8 179°; C5-O7-O8-N9 81°; O7-O8-N9-O10 -1° | 0.86 |

19
CN(C)CC(=O)OO[N+](=O)[O-] conformer 1, 0.00 kcal/mol
C -1.55 1.63 0.82
N -1.40 0.18 0.89
C -0.60 -0.25 2.02
C -1.02 -0.42 -0.35
C 0.37 -0.05 -0.87
O 1.17 0.69 -0.39
O 0.58 -0.75 -2.05
O 1.81 -0.39 -2.63
N 2.90 -1.15 -1.95
O 2.58 -1.89 -1.08
O 3.94 -0.85 -2.43
H -0.59 2.15 0.71
H -2.19 1.89 -0.02
H -2.02 1.97 1.74
H 0.43 0.13 1.99
H -0.57 -1.34 2.05
H -1.07 0.10 2.94
H -1.04 -1.51 -0.26
H -1.73 -0.15 -1.13

19
CN(C)CC(=O)OO[N+](=O)[O-] conformer 2, 0.78 kcal/mol
C -1.73 0.67 0.58
N -0.38 1.10 0.90
C -0.31 2.55 0.93
C 0.57 0.58 -0.06
C 0.79 -0.90 0.08
O 0.27 -1.68 0.82
O 1.75 -1.26 -0.87
O 2.04 -2.63 -0.78
N 0.98 -3.39 -1.50
O 1.21 -4.56 -1.44
O 0.11 -2.76 -2.01
H -2.05 1.04 -0.41
H -1.79 -0.42 0.59
H -2.41 1.06 1.33
H -0.57 3.00 -0.04
H 0.70 2.86 1.20
H -1.00 2.92 1.68
H 0.29 0.77 -1.11
H 1.54 1.06 0.09

19
CN(C)CC(=O)OO[N+](=O)[O-] conformer 3, 0.84 kcal/mol
C -1.69 1.10 1.65
N -0.61 0.58 0.83
C -0.07 1.62 -0.03
C -1.08 -0.53 0.04
C 0.03 -1.31 -0.63
O -0.02 -1.85 -1.69
O 1.15 -1.34 0.19
O 2.12 -2.21 -0.36
N 2.89 -1.47 -1.38
O 3.73 -2.18 -1.84
O 2.59 -0.34 -1.58
H -2.06 0.32 2.31
H -1.32 1.93 2.25
H -2.54 1.47 1.04
H 0.76 1.23 -0.61
H 0.31 2.44 0.59
H -0.83 2.03 -0.72
H -1.77 -0.25 -0.76
H -1.59 -1.24 0.69

19
CN(C)CC(=O)OO[N+](=O)[O-] conformer 4, 0.86 kcal/mol
C -1.14 -2.33 -0.46
N -0.07 -1.36 -0.31
C 0.97 -1.88 0.56
C -0.60 -0.12 0.20
C 0.38 1.02 0.09
O 1.44 1.06 -0.44
O -0.21 2.11 0.73
O 0.65 3.22 0.69
N 0.52 3.89 -0.63
O -0.23 3.40 -1.41
O 1.23 4.84 -0.67
H -1.63 -2.57 0.50
H -0.73 -3.25 -0.88
H -1.89 -1.95 -1.15
H 1.79 -1.17 0.62
H 1.35 -2.81 0.14
H 0.59 -2.09 1.57
H -1.48 0.17 -0.39
H -0.94 -0.18 1.25

### COCC(=O)OO[N+](=O)[O-]

| conformer | shape | energy above the lowest (kcal/mol) |
| --- | --- | --- |
| 1 | C1-O2-C3-C4 75°; O2-C3-C4-O5 1°; C3-C4-O6-O7 -177°; C4-O6-O7-N8 -82°; O6-O7-N8-O9 1° | 0.00 |
| 2 | C1-O2-C3-C4 74°; O2-C3-C4-O5 4°; C3-C4-O6-O7 178°; C4-O6-O7-N8 82°; O6-O7-N8-O9 -1° | 0.14 |
| 3 | C1-O2-C3-C4 73°; O2-C3-C4-O5 -160°; C3-C4-O6-O7 175°; C4-O6-O7-N8 82°; O6-O7-N8-O9 179° | 0.47 |
| 4 | C1-O2-C3-C4 -72°; O2-C3-C4-O5 156°; C3-C4-O6-O7 178°; C4-O6-O7-N8 81°; O6-O7-N8-O9 -180° | 0.78 |
| 5 | C1-O2-C3-C4 179°; O2-C3-C4-O5 159°; C3-C4-O6-O7 179°; C4-O6-O7-N8 81°; O6-O7-N8-O9 0° | 1.57 |

15
COCC(=O)OO[N+](=O)[O-] conformer 1, 0.00 kcal/mol
C 2.17 -0.33 1.04
O 1.05 -0.94 1.65
C -0.14 -0.27 1.40
C -0.63 -0.49 -0.02
O -0.16 -1.15 -0.88
O -1.80 0.26 -0.16
O -2.37 0.05 -1.43
N -1.67 0.92 -2.42
O -0.78 1.59 -2.00
O -2.15 0.76 -3.49
H 3.04 -0.90 1.34
H 2.09 -0.35 -0.05
H 2.28 0.70 1.38
H -0.05 0.81 1.56
H -0.89 -0.65 2.08

15
COCC(=O)OO[N+](=O)[O-] conformer 2, 0.14 kcal/mol
C -0.45 -1.74 -1.95
O -0.64 -0.33 -1.93
C -1.02 0.14 -0.68
C 0.14 0.15 0.30
O 1.28 -0.12 0.11
O -0.37 0.58 1.53
O 0.64 0.58 2.50
N 1.43 1.84 2.37
O 1.11 2.58 1.50
O 2.28 1.86 3.20
H -1.37 -2.25 -1.64
H 0.37 -2.04 -1.29
H -0.21 -2.01 -2.97
H -1.35 1.17 -0.80
H -1.84 -0.43 -0.24

15
COCC(=O)OO[N+](=O)[O-] conformer 3, 0.47 kcal/mol
C 1.69 0.05 -1.22
O 1.81 0.65 0.06
C 0.71 1.44 0.38
C -0.55 0.67 0.74
O -1.66 1.10 0.72
O -0.22 -0.62 1.13
O -1.38 -1.30 1.57
N -2.10 -1.82 0.38
O -3.07 -2.41 0.73
O -1.63 -1.59 -0.69
H 2.61 -0.48 -1.41
H 0.85 -0.65 -1.25
H 1.54 0.81 -1.99
H 0.97 2.03 1.26
H 0.43 2.12 -0.42

15
COCC(=O)OO[N+](=O)[O-] conformer 4, 0.78 kcal/mol
C -0.96 -1.52 1.64
O -1.08 -0.11 1.56
C -1.34 0.32 0.27
C -0.18 0.21 -0.70
O -0.25 0.12 -1.88
O 1.02 0.28 -0.00
O 2.10 0.13 -0.89
N 2.35 1.43 -1.57
O 3.26 1.31 -2.32
O 1.65 2.34 -1.26
H -0.11 -1.88 1.06
H -1.87 -2.01 1.28
H -0.81 -1.77 2.69
H -1.60 1.38 0.32
H -2.17 -0.22 -0.20

### COCCC(=O)OO[N+](=O)[O-]

| conformer | shape | energy above the lowest (kcal/mol) |
| --- | --- | --- |
| 1 | C1-O2-C3-C4 -175°; O2-C3-C4-C5 67°; C3-C4-C5-O6 40°; C4-C5-O7-O8 180°; C5-O7-O8-N9 80° | 0.00 |
| 2 | C1-O2-C3-C4 173°; O2-C3-C4-C5 -68°; C3-C4-C5-O6 -37°; C4-C5-O7-O8 173°; C5-O7-O8-N9 82° | 0.28 |
| 3 | C1-O2-C3-C4 -180°; O2-C3-C4-C5 -180°; C3-C4-C5-O6 -2°; C4-C5-O7-O8 -177°; C5-O7-O8-N9 -82° | 0.61 |
| 4 | C1-O2-C3-C4 172°; O2-C3-C4-C5 -60°; C3-C4-C5-O6 113°; C4-C5-O7-O8 -180°; C5-O7-O8-N9 -83° | 1.02 |

18
COCCC(=O)OO[N+](=O)[O-] conformer 1, 0.00 kcal/mol
C 2.19 -1.22 1.89
O 1.46 -0.99 0.70
C 1.49 0.37 0.33
C 0.58 0.52 -0.86
C -0.85 0.26 -0.46
O -1.40 0.60 0.53
O -1.48 -0.42 -1.50
O -2.82 -0.68 -1.17
N -3.62 0.55 -1.42
O -3.04 1.50 -1.82
O -4.76 0.34 -1.15
H 3.24 -0.94 1.76
H 2.13 -2.28 2.11
H 1.77 -0.65 2.72
H 2.50 0.68 0.07
H 1.13 0.99 1.16
H 0.87 -0.16 -1.66
H 0.62 1.54 -1.24

18
COCCC(=O)OO[N+](=O)[O-] conformer 2, 0.28 kcal/mol
C -0.91 -2.59 0.50
O -0.64 -1.41 -0.23
C -1.56 -0.39 0.08
C -1.08 0.86 -0.61
C 0.20 1.35 0.01
O 0.51 1.33 1.16
O 1.00 1.88 -0.99
O 2.13 2.50 -0.44
N 3.16 1.45 -0.15
O 4.13 1.96 0.31
O 2.88 0.33 -0.43
H -1.91 -2.98 0.28
H -0.17 -3.33 0.20
H -0.82 -2.41 1.58
H -2.56 -0.66 -0.27
H -1.60 -0.23 1.16
H -0.93 0.68 -1.68
H -1.82 1.66 -0.50

18
COCCC(=O)OO[N+](=O)[O-] conformer 3, 0.61 kcal/mol
C -2.48 1.00 2.29
O -1.18 0.52 2.06
C -0.85 0.54 0.69
C 0.55 -0.01 0.56
C 0.99 -0.02 -0.87
O 0.37 0.29 -1.84
O 2.30 -0.50 -0.92
O 2.78 -0.48 -2.23
N 2.29 -1.69 -2.95
O 1.59 -2.43 -2.33
O 2.70 -1.69 -4.06
H -2.58 2.04 1.95
H -2.66 0.96 3.36
H -3.22 0.39 1.78
H -0.91 1.56 0.30
H -1.56 -0.07 0.12
H 0.60 -1.02 0.95
H 1.25 0.59 1.14

18
COCCC(=O)OO[N+](=O)[O-] conformer 4, 1.02 kcal/mol
C -1.14 2.22 0.32
O 0.04 1.51 -0.01
C 0.53 0.78 1.09
C 1.67 -0.09 0.57
C 1.19 -1.02 -0.50
O 1.45 -1.04 -1.66
O 0.31 -1.93 0.10
O -0.18 -2.84 -0.85
N -1.33 -2.21 -1.56
O -1.63 -1.11 -1.22
O -1.76 -2.96 -2.37
H -1.93 1.53 0.63
H -0.95 2.93 1.13
H -1.45 2.75 -0.57
H -0.26 0.15 1.52
H 0.90 1.45 1.87
H 2.09 -0.67 1.39
H 2.44 0.53 0.13

### CP(C)CC(=O)OO[N+](=O)[O-]

| conformer | shape | energy above the lowest (kcal/mol) |
| --- | --- | --- |
| 1 | C1-P2-C4-C5 62°; P2-C4-C5-O6 87°; C4-C5-O7-O8 -174°; C5-O7-O8-N9 -81°; O7-O8-N9-O10 -1° | 0.00 |
| 2 | C1-P2-C4-C5 42°; P2-C4-C5-O6 78°; C4-C5-O7-O8 171°; C5-O7-O8-N9 82°; O7-O8-N9-O10 0° | 0.07 |
| 3 | C1-P2-C4-C5 -65°; P2-C4-C5-O6 94°; C4-C5-O7-O8 179°; C5-O7-O8-N9 -80°; O7-O8-N9-O10 -178° | 1.28 |
| 4 | C1-P2-C4-C5 -75°; P2-C4-C5-O6 78°; C4-C5-O7-O8 173°; C5-O7-O8-N9 82°; O7-O8-N9-O10 180° | 1.37 |
| 5 | C1-P2-C4-C5 180°; P2-C4-C5-O6 84°; C4-C5-O7-O8 -178°; C5-O7-O8-N9 -81°; O7-O8-N9-O10 0° | 1.45 |

19
CP(C)CC(=O)OO[N+](=O)[O-] conformer 1, 0.00 kcal/mol
C 0.87 1.73 -0.71
P 0.25 1.67 1.02
C 1.28 0.31 1.69
C -1.39 0.81 0.79
C -1.31 -0.58 0.25
O -1.16 -1.60 0.85
O -1.38 -0.53 -1.15
O -1.44 -1.83 -1.68
N -0.07 -2.40 -1.75
O 0.82 -1.71 -1.38
O -0.12 -3.50 -2.19
H 0.23 2.39 -1.30
H 0.91 0.76 -1.18
H 1.87 2.17 -0.69
H 0.90 0.01 2.66
H 1.31 -0.56 1.04
H 2.29 0.69 1.82
H -1.99 1.44 0.14
H -1.86 0.74 1.76

19
CP(C)CC(=O)OO[N+](=O)[O-] conformer 2, 0.07 kcal/mol
C -1.62 -1.04 -0.95
P -0.05 -1.97 -0.70
C -0.18 -2.31 1.09
C 1.18 -0.56 -0.68
C 0.71 0.61 0.10
O 0.68 0.77 1.28
O 0.22 1.57 -0.81
O -0.41 2.61 -0.12
N 0.63 3.58 0.35
O 1.76 3.32 0.09
O 0.10 4.47 0.93
H -1.80 -0.29 -0.17
H -2.44 -1.76 -0.93
H -1.62 -0.55 -1.92
H 0.74 -2.77 1.44
H -0.38 -1.42 1.69
H -0.99 -3.03 1.24
H 1.39 -0.28 -1.71
H 2.09 -0.94 -0.22

19
CP(C)CC(=O)OO[N+](=O)[O-] conformer 3, 1.28 kcal/mol
C 1.71 0.18 0.74
P 0.71 0.96 -0.59
C 0.92 2.72 -0.11
C -0.98 0.73 0.16
C -1.32 -0.72 0.27
O -1.18 -1.45 1.20
O -1.81 -1.14 -0.97
O -2.13 -2.51 -0.93
N -0.88 -3.30 -1.08
O -1.14 -4.46 -1.08
O 0.13 -2.69 -1.18
H 1.57 -0.90 0.71
H 1.45 0.55 1.73
H 2.76 0.39 0.55
H 0.24 3.34 -0.70
H 0.73 2.89 0.95
H 1.94 3.03 -0.35
H -1.70 1.24 -0.48
H -1.01 1.15 1.17

19
CP(C)CC(=O)OO[N+](=O)[O-] conformer 4, 1.37 kcal/mol
C 0.89 -2.08 0.68
P 1.55 -0.40 0.38
C 2.14 0.02 2.07
C -0.05 0.56 0.45
C -0.83 0.34 -0.81
O -1.49 -0.61 -1.11
O -0.65 1.44 -1.64
O -1.23 1.21 -2.89
N -2.69 1.50 -2.80
O -3.20 1.31 -3.86
O -3.10 1.86 -1.75
H 0.29 -2.12 1.59
H 1.73 -2.77 0.78
H 0.28 -2.39 -0.16
H 3.01 -0.60 2.29
H 2.45 1.06 2.11
H 1.37 -0.16 2.82
H -0.65 0.22 1.29
H 0.19 1.61 0.56

### C[Si](C)(C)CC(=O)OO[N+](=O)[O-]

| conformer | shape | energy above the lowest (kcal/mol) |
| --- | --- | --- |
| 1 | C1-Si2-C5-C6 -49°; Si2-C5-C6-O7 87°; C5-C6-O8-O9 -180°; C6-O8-O9-N10 -80°; O8-O9-N10-O11 0° | 0.00 |
| 2 | C1-Si2-C5-C6 66°; Si2-C5-C6-O7 -78°; C5-C6-O8-O9 -172°; C6-O8-O9-N10 -82°; O8-O9-N10-O11 180° | 0.69 |

### N#Cc1ccc(CC(=O)OO[N+](=O)[O-])cc1

| conformer | shape | energy above the lowest (kcal/mol) |
| --- | --- | --- |
| 1 | C5-C6-C7-C8 109°; C6-C7-C8-O9 89°; C7-C8-O10-O11 178°; C8-O10-O11-N12 -80°; O10-O11-N12-O13 -178° | 0.00 |
| 2 | C5-C6-C7-C8 -77°; C6-C7-C8-O9 88°; C7-C8-O10-O11 173°; C8-O10-O11-N12 83°; O10-O11-N12-O13 179° | 0.30 |
| 3 | C5-C6-C7-C8 -68°; C6-C7-C8-O9 28°; C7-C8-O10-O11 -179°; C8-O10-O11-N12 80°; O10-O11-N12-O13 -1° | 0.33 |
| 4 | C5-C6-C7-C8 -84°; C6-C7-C8-O9 4°; C7-C8-O10-O11 178°; C8-O10-O11-N12 81°; O10-O11-N12-O13 -1° | 0.52 |